Bonds broken and formed (computed, gas phase, 298.15 K, bond dissociation enthalpies in kJ/mol, from a machine-learned potential, ±2 kJ/mol)

fluoromethylcyclohexane, FCC1CCCCC1 + water, O → OC1CCCC(CF)C1 + hydrogen, [H][H]: ΔH 73.2 kJ/mol
  broken: C-H in fluoromethylcyclohexane, FCC1CCCCC1 414.4, O-H in water, O 496.4
  formed: C-O in OC1CCCC(CF)C1 402.2, H-H in hydrogen, [H][H] 435.4